Computed bonds broken and formed (isolated molecules, 298.15 K, bond dissociation enthalpies in kcal/mol, machine-learned potential, ±0.6 kcal/mol)

CC(=O)Nc1cc2cccc(C(F)(F)F)c2[nH]1 + O → CC(=O)O + Nc1cc2cccc(C(F)(F)F)c2[nH]1; broken C-N in CC(=O)Nc1cc2cccc(C(F)(F)F)c2[nH]1 76.3, O-H in O 118.6; formed C-O in CC(=O)O 109.3, N-H in Nc1cc2cccc(C(F)(F)F)c2[nH]1 81.1; ΔH 194.9 - 190.4 = 4.5 kcal/mol

CC(=O)Nc1cc2cccc(C)c2[nH]1 + O → CC(=O)O + Cc1cccc2cc(N)[nH]c12; broken C-N in CC(=O)Nc1cc2cccc(C)c2[nH]1 75.6, O-H in O 118.6; formed C-O in CC(=O)O 109.3, N-H in Cc1cccc2cc(N)[nH]c12 79.2; ΔH 194.2 - 188.5 = 5.7 kcal/mol